Calculated isomers (gas phase, 298.15 K, from a machine-learned potential, ±0.2 kcal/mol)

C7H6F3NO:

| isomer | relative enthalpy (kcal/mol) |
| --- | --- |
| C#CCCC(=O)/N=C/C(F)(F)F | 0.0 |
| C#CCCC(=O)/N=C\C(F)(F)F | 1.9 |

C14H16ClNO2:

| isomer | relative enthalpy (kcal/mol) |
| --- | --- |
| C=C[C@H](CCl)C[C@@H](C=C)c1ccc([N+](=O)[O-])cc1 | 0.0 |
| C=C[C@H](CCl)C[C@H](C=C)c1ccc([N+](=O)[O-])cc1 | 1.7 |